Octopus cut from calcium oxide, Ca16O16, heated, 1.5 ps at each temperature, calculated

temperature (K),bonds left from before heating,pieces,outcome
300,100%,1,bends but holds
700,98%,1,bends but holds
1100,88%,1,bends but holds
1600,86%,1,bends but holds
2200,86%,1,bends but holds


Stool cut from magnesium oxide, Mg15O15

Root-mean-square spreads of the atoms along three axes (Å): as cut 2.9 × 2.7 × 2.0, relaxed 2.8 × 1.6 × 1.0

Energy released: 35.9 eV, ±2%


Table cut from table salt, Na19Cl19, heated, 1.5 ps at each temperature

| temperature (K) | bonds left from before heating | pieces | outcome |
| --- | --- | --- | --- |
| 300 | 96% | 1 | bends but holds |
| 700 | 93% | 1 | bends but holds |
| 1100 | 81% | 1 | rearranges |
| 1600 | 60% | 1 | loses its order |
| 2200 | 40% | 1 | loses its order and draws into a ball |

Relaxed (Å):
Na -3.52 -3.52 -3.87
Cl -3.65 -4.86 -1.66
Na -3.64 -5.50 0.90
Cl -3.51 -1.06 -3.00
Na -3.52 -2.21 -0.53
Cl -4.33 -3.23 1.79
Cl -5.91 5.47 -4.70
Na -5.52 4.87 -2.33
Cl -1.00 -3.86 -4.34
Na -0.91 -4.93 -1.52
Cl -1.08 -5.37 1.28
Na -0.71 -1.38 -3.17
Cl -0.53 -2.41 -0.70
Na -1.80 -2.60 2.09
Cl -2.71 0.04 0.83
Na -3.00 1.13 -1.53
Cl -1.09 4.28 -5.72
Na -3.60 4.47 -5.12
Cl -3.24 3.66 -2.48
Cl 0.60 -1.73 2.68
Na -0.06 -0.05 0.51
Cl -0.42 1.14 -2.14
Na -0.59 3.49 -3.25
Na 3.07 -1.14 2.13
Cl 2.60 0.23 -0.07
Na 2.20 1.00 -2.55
Cl 3.73 5.33 -6.74
Na 1.44 4.30 -6.14
Cl 2.15 3.46 -3.68
Na 1.57 -4.00 -4.05
Cl 1.76 -4.99 -1.68
Na 1.27 -4.19 1.12
Cl 2.06 -1.44 -3.65
Na 2.54 -2.38 -1.15
Cl 3.75 -3.32 1.02
Na 6.20 5.99 -6.71
Cl 6.86 5.41 -4.39
Na 4.44 4.67 -4.20